Deprotonation enthalpies, calculated (gas phase, 298.15 K, ±2 kJ/mol)

COC(=O)COC(=S)CC=O:

ion formed: atom | deprotonation enthalpy (kJ/mol)
- COC(=O)COC(=S)[CH-]C=O: C | 1365.8
- COC(=O)[CH-]OC(=S)CC=O: C | 1475.8

O=C(Cc1cccs1)C(O)c1ccncc1:

- O=C([CH-]c1cccs1)C(O)c1ccncc1: C | 1392.2
- O=C(Cc1cccs1)[C-](O)c1ccncc1: C | 1407.9
- O=C(Cc1cccs1)C([O-])c1ccncc1: O | 1462.2